# Reaction enthalpies from bond strengths (computed, isolated molecules, 298.15 K, bond dissociation enthalpies in kcal/mol, from a machine-learned potential, ±0.5 kcal/mol)

NC(=O)c1cncnc1 + ClCl -> NC(=O)c1cnc(Cl)nc1 + Cl: ΔH -29.5 kcal/mol
  broken: C-H in NC(=O)c1cncnc1 109.3, Cl-Cl in ClCl 57.8
  formed: C-Cl in NC(=O)c1cnc(Cl)nc1 93.6, H-Cl in Cl 103.0